# Conformers (calculated, isolated molecules, atoms numbered as in the SMILES, hydrogens last, ±0.1 kcal/mol)

## Nc1ccc([C@@H]2C=C[C@H](CCO)C=C2)cc1

conformer	shape	energy above the lowest (kcal/mol)
1	H17-N1-C2-C3 27°; C4-C5-C6-C7 -110°; C8-C9-C10-C11 -65°; C9-C10-C11-O12 72°; C10-C11-O12-H29 -58°	0.00
2	H17-N1-C2-C3 -28°; C4-C5-C6-C7 59°; C8-C9-C10-C11 176°; C9-C10-C11-O12 -58°; C10-C11-O12-H29 -179°	1.64
3	H17-N1-C2-C3 155°; C4-C5-C6-C7 -122°; C8-C9-C10-C11 -63°; C9-C10-C11-O12 180°; C10-C11-O12-H29 179°	1.65

## NCc1ccc(C=O)c(B(O)O)c1

conformer	shape	energy above the lowest (kcal/mol)
1	H14-N1-C2-C3 -68°; N1-C2-C3-C4 -32°; C5-C6-C7-O8 -178°; C6-C9-B10-O11 -95°; C9-B10-O11-H21 11°	0.00
2	H14-N1-C2-C3 -57°; N1-C2-C3-C4 95°; C5-C6-C7-O8 177°; C6-C9-B10-O11 -95°; C9-B10-O11-H21 -179°	0.27
3	H14-N1-C2-C3 59°; N1-C2-C3-C4 -87°; C5-C6-C7-O8 3°; C6-C9-B10-O11 38°; C9-B10-O11-H21 178°	1.17
4	H14-N1-C2-C3 58°; N1-C2-C3-C4 86°; C5-C6-C7-O8 -5°; C6-C9-B10-O11 125°; C9-B10-O11-H21 -6°	3.41

## O=Cc1nscc1B(O)OC(F)(F)F

conformer	shape	energy above the lowest (kcal/mol)
1	O1-C2-C3-N4 -180°; C6-C7-B8-O9 180°; C7-B8-O9-H17 0°; C7-B8-O10-C11 180°; B8-O10-C11-F12 61°; hydrogen bond O9-H···O1 1.75 Å	0.00
2	O1-C2-C3-N4 179°; C6-C7-B8-O9 -86°; C7-B8-O9-H17 -6°; C7-B8-O10-C11 0°; B8-O10-C11-F12 56°	8.09
3	O1-C2-C3-N4 177°; C6-C7-B8-O9 -79°; C7-B8-O9-H17 -179°; C7-B8-O10-C11 179°; B8-O10-C11-F12 63°	8.32
4	O1-C2-C3-N4 1°; C6-C7-B8-O9 178°; C7-B8-O9-H17 178°; C7-B8-O10-C11 176°; B8-O10-C11-F12 176°	10.72